Computed binding of pairs of molecules (gas phase, best geometry found, against the relaxed molecules far apart, ±0.4 kJ/mol)

pair: binding energy (kJ/mol)
- N#CCCl with thiophene, c1ccsc1: 22

15
N#CCCl and c1ccsc1, binding energy 22 kJ/mol
N 2.8999 0.7938 -1.0593
C 2.2416 -0.1379 -0.8741
C 1.4174 -1.3119 -0.6153
Cl 0.6369 -1.8806 -2.1082
H 0.6361 -1.0645 0.0979
H 2.0328 -2.1186 -0.2311
C -0.8155 1.2930 -0.1645
C -1.7627 0.2334 -0.0940
C -1.7651 -0.3822 1.1265
S -0.6231 0.3243 2.1901
C -0.1256 1.4539 1.0039
H -0.6447 1.8990 -1.0405
H -2.4052 -0.0604 -0.9088
H -2.3779 -1.2040 1.4559
H 0.6550 2.1626 1.2214